Heats of reaction, computed (isolated molecules, 298.15 K, ±0.8 kcal/mol):

{"reaction": "CC(=O)Nc1cnnc(C(C)C)c1 + nitric acid (O[N+](=O)[O-]) -> CC(=O)Nc1cnnc(C(C)C)c1[N+](=O)[O-] + water (O)", "type": "nitration of the aromatic ring with nitric acid", "heat_of_reaction_kcal_per_mol": -23.7}
{"reaction": "CC(=O)Nc1cnnc(C(C)C)c1 + methane (C) -> CC(=O)Nc1cnnc(C)c1 + propane (CCC)", "type": "exchange of groups with methane", "heat_of_reaction_kcal_per_mol": 4.0}
{"reaction": "CC(=O)Nc1cnnc(C)c1 + nitric acid (O[N+](=O)[O-]) -> CC(=O)Nc1cc(C)nnc1[N+](=O)[O-] + water (O)", "type": "nitration of the aromatic ring with nitric acid", "heat_of_reaction_kcal_per_mol": -27.3}
{"reaction": "CC(=O)Nc1cnnc(C)c1 + chlorine (ClCl) -> CC(=O)Nc1cnnc(C)c1Cl + hydrogen chloride (Cl)", "type": "chlorination of the aromatic ring", "heat_of_reaction_kcal_per_mol": -28.8}